# Computed bonds broken and formed (isolated molecules, 298.15 K, bond dissociation enthalpies in kJ/mol, ±2 kJ/mol)

N#Cc1ccc(C(=O)C(=O)F)cc1 + methane, C → fluoromethane, CF + N#Cc1ccc(C(=O)C=O)cc1: ΔH 90.2 kJ/mol
  broken: F-C in N#Cc1ccc(C(=O)C(=O)F)cc1 476.1, C-H in methane, C 438.0
  formed: F-C in fluoromethane, CF 461.5, C-H in N#Cc1ccc(C(=O)C=O)cc1 362.4

COC(=O)c1coc(SC)n1 + chlorine, ClCl → COC(=O)c1coc(SCCl)n1 + hydrogen chloride, Cl: ΔH -102.8 kJ/mol
  broken: C-H in COC(=O)c1coc(SC)n1 403.0, Cl-Cl in chlorine, ClCl 242.0
  formed: C-Cl in COC(=O)c1coc(SCCl)n1 316.7, H-Cl in hydrogen chloride, Cl 431.1

CC(=O)NCC=CCCN + hydrogen bromide, Br → CC(=O)Br + NCC=CCCN: ΔH 66.4 kJ/mol
  broken: C-N in CC(=O)NCC=CCCN 411.3, Br-H in hydrogen bromide, Br 364.7
  formed: C-Br in CC(=O)Br 290.0, N-H in NCC=CCCN 419.6